**Reaction thermochemistry (calculated, isolated molecules, 298.15 K, ±0.5 to 1 kcal/mol)**

reaction,type,reaction enthalpy (kcal/mol),ΔG (kcal/mol)
O=Cc1ccc2nc([N+](=O)[O-])[nH]c2c1 + hydrogen ([H][H]) → O=[N+]([O-])c1nc2ccc(CO)cc2[nH]1,hydrogenation of the C=O bond,-14.2,-5.9
O=Cc1ccc2nc([N+](=O)[O-])[nH]c2c1 + water (O) → O=[N+]([O-])c1nc2ccc(C(O)O)cc2[nH]1,hydration of the carbonyl group,-4.0,7.3
O=Cc1ccc2nc([N+](=O)[O-])[nH]c2c1 + 3 hydrogen ([H][H]) → Nc1nc2ccc(C=O)cc2[nH]1 + 2 water (O),reduction of the nitro group with hydrogen,-121.1,-117.8
O=Cc1ccc2nc([N+](=O)[O-])[nH]c2c1 + chlorine (ClCl) → O=Cc1ccc2nc([N+](=O)[O-])[nH]c2c1Cl + hydrogen chloride (Cl),chlorination of the aromatic ring,-26.5,-26.0
O=Cc1ccc2nc([N+](=O)[O-])[nH]c2c1 + hydrogen cyanide (C#N) → N#CC(O)c1ccc2nc([N+](=O)[O-])[nH]c2c1,addition of hydrogen cyanide to the carbonyl group,-7.9,3.0
O=Cc1ccc2nc([N+](=O)[O-])[nH]c2c1 + hydroxylamine (NO) → O=[N+]([O-])c1nc2ccc(C=NO)cc2[nH]1 + water (O),oxime formation,-12.6,-11.4
O=Cc1ccc2nc([N+](=O)[O-])[nH]c2c1 + methane (C) → formaldehyde (C=O) + Cc1ccc2nc([N+](=O)[O-])[nH]c2c1,exchange of groups with methane,11.9,10.1
O=Cc1ccc2nc([N+](=O)[O-])[nH]c2c1 + nitric acid (O[N+](=O)[O-]) → O=Cc1cc2[nH]c([N+](=O)[O-])nc2cc1[N+](=O)[O-] + water (O),nitration of the aromatic ring with nitric acid,-23.1,-21.7
C=Cc1cccc(CCC=O)c1 + hydrogen ([H][H]) → C=Cc1cccc(CCCO)c1,hydrogenation of the C=O bond,-17.1,-8.4
C=Cc1cccc(CCC=O)c1 + hydrogen bromide (Br) → O=CCCc1cccc(CCBr)c1,addition of hydrogen bromide to the C=C bond,-15.0,-4.8
C=Cc1cccc(CCC=O)c1 + hydrogen ([H][H]) → CCc1cccc(CCC=O)c1,hydrogenation of the C=C bond,-28.1,-19.5
C=Cc1cccc(CCC=O)c1 + methylamine (CN) → C=Cc1cccc(CCC=NC)c1 + water (O),imine formation with methylamine,-4.2,-3.3
C=Cc1cccc(CCC=O)c1 + water (O) → CC(O)c1cccc(CCC=O)c1,addition of water to the C=C bond,-9.8,1.6
C=Cc1cccc(CCC=O)c1 + water (O) → O=CCCc1cccc(CCO)c1,addition of water to the C=C bond,-6.3,4.6
C=Cc1cccc(CCC=O)c1 + hydrogen chloride (Cl) → CC(Cl)c1cccc(CCC=O)c1,addition of hydrogen chloride to the C=C bond,-14.3,-3.4
C=Cc1cccc(CCC=O)c1 + chlorine (ClCl) → C=Cc1cc(CCC=O)ccc1Cl + hydrogen chloride (Cl),chlorination of the aromatic ring,-28.7,-28.0
CC(=O)CCC(=O)N(C)CCC(C)=O + methane (C) → CC(=O)CCC(=O)N(C)C + 2-butanone (CCC(C)=O),exchange of groups with methane,5.9,1.9
CC(=O)CCC(=O)N(C)CCC(C)=O + hydrogen ([H][H]) → CC(=O)CCN(C)C(=O)CCC(C)O,hydrogenation of the C=O bond,-12.1,-3.4
CC(=O)CCC(=O)N(C)CCC(C)=O + hydroxylamine (NO) → CC(=O)CCC(=O)N(C)CCC(C)=NO + water (O),oxime formation,-8.2,-7.2
CC(=O)CCC(=O)N(C)CCC(C)=O + water (O) → CC(=O)CCC(=O)O + CNCCC(C)=O,hydrolysis of the C(=O)-N bond,7.0,4.4
CC(=O)CCC(=O)N(C)CCC(C)=O + methane (C) → acetone (CC(C)=O) + CCN(C)C(=O)CCC(C)=O,exchange of groups with methane,4.1,1.0
CC(=O)CCC(=O)N(C)CCC(C)=O + methylamine (CN) → CN=C(C)CCC(=O)N(C)CCC(C)=O + water (O),imine formation with methylamine,-0.1,2.0
CC(=O)CCC(=O)N(C)CCC(C)=O + methanol (CO) → COC(C)(O)CCN(C)C(=O)CCC(C)=O,addition of methanol to the carbonyl group,-9.8,5.5
CC(=O)CCC(=O)N(C)CCC(C)=O + methylamine (CN) → CN=C(C)CCN(C)C(=O)CCC(C)=O + water (O),imine formation with methylamine,-1.4,0.5
C[Si](C)(C)C(O)Cc1ccc(N)cc1 + chlorine (ClCl) → C[Si](C)(C)C(O)Cc1ccc(N)c(Cl)c1 + hydrogen chloride (Cl),chlorination of the aromatic ring,-30.6,-29.7
C[Si](C)(C)C(O)Cc1ccc(N)cc1 + methane (C) → CCc1ccc(N)cc1 + C[Si](C)(C)CO,exchange of groups with methane,7.6,4.2
C[Si](C)(C)C(O)Cc1ccc(N)cc1 → C[Si](C)(C)C=Cc1ccc(N)cc1 + water (O),loss of water,3.0,-8.3
C[Si](C)(C)C(O)Cc1ccc(N)cc1 → C[Si](C)(C)C(=O)Cc1ccc(N)cc1 + hydrogen ([H][H]),loss of hydrogen from the alcohol,17.1,8.5
C[Si](C)(C)C(O)Cc1ccc(N)cc1 + nitric acid (O[N+](=O)[O-]) → C[Si](C)(C)C(O)Cc1ccc(N)cc1[N+](=O)[O-] + water (O),nitration of the aromatic ring with nitric acid,-28.4,-26.5
C[Si](C)(C)C(O)Cc1ccc(N)cc1 + nitric acid (O[N+](=O)[O-]) → C[Si](C)(C)C(O)Cc1ccc(N)c([N+](=O)[O-])c1 + water (O),nitration of the aromatic ring with nitric acid,-31.2,-28.8
C[Si](C)(C)C(O)Cc1ccc(N)cc1 + chlorine (ClCl) → C[Si](C)(CCl)C(O)Cc1ccc(N)cc1 + hydrogen chloride (Cl),chlorination of a saturated carbon,-25.9,-25.2
C[Si](C)(C)C(O)Cc1ccc(N)cc1 + chlorine (ClCl) → C[Si](C)(C)C(O)C(Cl)c1ccc(N)cc1 + hydrogen chloride (Cl),chlorination of a saturated carbon,-32.6,-31.1
CCCN=C=O + chlorine (ClCl) → O=C=NCCCCl + hydrogen chloride (Cl),chlorination of a saturated carbon,-28.9,-28.2
CCCN=C=O + chlorine (ClCl) → CCC(Cl)N=C=O + hydrogen chloride (Cl),chlorination of a saturated carbon,-30.2,-29.3
CCCN=C=O + methane (C) → ethane (CC) + CCN=C=O,exchange of groups with methane,2.9,2.1
CCCN=C=O + methane (C) → propane (CCC) + CN=C=O,exchange of groups with methane,4.8,2.9
CC(C)CNC(=O)C(N)Br + chlorine (ClCl) → CC(C)CNC(=O)C(N)(Cl)Br + hydrogen chloride (Cl),chlorination of a saturated carbon,-25.7,-24.9
CC(C)CNC(=O)C(N)Br + methane (C) → isobutane (CC(C)C) + CNC(=O)C(N)Br,exchange of groups with methane,5.6,3.2
CC(C)CNC(=O)C(N)Br + ammonia (N) → CC(C)CNC(=O)C(N)N + hydrogen bromide (Br),exchange of bromine for amino,2.9,3.4
CC(C)CNC(=O)C(N)Br + methane (C) → CC(=O)NCC(C)C + NCBr,exchange of groups with methane,4.8,1.3
CC(C)CNC(=O)C(N)Br + hydrogen chloride (Cl) → CC(C)CNC(=O)C(N)Cl + hydrogen bromide (Br),exchange of bromine for chlorine,2.9,2.7
CC(C)CNC(=O)C(N)Br + water (O) → CC(C)CN + NC(Br)C(=O)O,hydrolysis of the C(=O)-N bond,10.5,8.8
CC(C)CNC(=O)C(N)Br + chlorine (ClCl) → CC(C)(Cl)CNC(=O)C(N)Br + hydrogen chloride (Cl),chlorination of a saturated carbon,-34.4,-33.1
Cc1ccc(N2C=CC=CC2)cc1 + ethylene (C=C) → Cc1ccc(N2CC3C=CC2CC3)cc1,Diels-Alder reaction with ethylene,-26.6,-12.5
Cc1ccc(N2C=CC=CC2)cc1 + hydrogen chloride (Cl) → Cc1ccc(N2C=CC(Cl)CC2)cc1,addition of hydrogen chloride to the C=C bond,-13.9,-2.9
Cc1ccc(N2C=CC=CC2)cc1 + hydrogen chloride (Cl) → Cc1ccc(N2CC=CCC2Cl)cc1,addition of hydrogen chloride to the C=C bond,-10.7,0.5
Cc1ccc(N2C=CC=CC2)cc1 + hydrogen bromide (Br) → Cc1ccc(N2CC=CC(Br)C2)cc1,addition of hydrogen bromide to the C=C bond,-8.5,2.8
Cc1ccc(N2C=CC=CC2)cc1 + chlorine (ClCl) → Cc1ccc(N2C=CC=CC2)cc1Cl + hydrogen chloride (Cl),chlorination of the aromatic ring,-30.5,-29.4
Cc1ccc(N2C=CC=CC2)cc1 + chlorine (ClCl) → ClCc1ccc(N2C=CC=CC2)cc1 + hydrogen chloride (Cl),chlorination of a saturated carbon,-27.7,-26.6
Cc1ccc(N2C=CC=CC2)cc1 + chlorine (ClCl) → Cc1ccc(N2C=CC=CC2)c(Cl)c1 + hydrogen chloride (Cl),chlorination of the aromatic ring,-26.4,-25.9
Cc1ccc(N2C=CC=CC2)cc1 + water (O) → Cc1ccc(N2CC=CCC2O)cc1,addition of water to the C=C bond,-6.0,5.7
CSc1ncccc1S + nitric acid (O[N+](=O)[O-]) → CSc1nc([N+](=O)[O-])ccc1S + water (O),nitration of the aromatic ring with nitric acid,-29.3,-28.0
CSc1ncccc1S + hydrogen peroxide (OO) → CS(=O)c1ncccc1S + water (O),oxidation of the sulfur atom with hydrogen peroxide,-47.8,-45.8
CSc1ncccc1S + chlorine (ClCl) → CSc1nc(Cl)ccc1S + hydrogen chloride (Cl),chlorination of the aromatic ring,-30.6,-30.1
CSc1ncccc1S + chlorine (ClCl) → CSc1ncc(Cl)cc1S + hydrogen chloride (Cl),chlorination of the aromatic ring,-28.0,-27.6
CSc1ncccc1S + chlorine (ClCl) → Sc1cccnc1SCCl + hydrogen chloride (Cl),chlorination of a saturated carbon,-25.8,-25.2
CSc1ncccc1S + nitric acid (O[N+](=O)[O-]) → CSc1ncc([N+](=O)[O-])cc1S + water (O),nitration of the aromatic ring with nitric acid,-28.5,-27.1
CC(=O)CCOCOC[Si](C)(C)C + methane (C) → acetaldehyde (CC=O) + CCCOCOC[Si](C)(C)C,exchange of groups with methane,9.2,7.4
CC(=O)CCOCOC[Si](C)(C)C + methanol (CO) → COC(C)(O)CCOCOC[Si](C)(C)C,addition of methanol to the carbonyl group,-9.0,5.8
CC(=O)CCOCOC[Si](C)(C)C + methane (C) → acetone (CC(C)=O) + CCOCOC[Si](C)(C)C,exchange of groups with methane,2.1,-0.5
CC(=O)CCOCOC[Si](C)(C)C + chlorine (ClCl) → C[Si](C)(C)COCOCCC(=O)CCl + hydrogen chloride (Cl),chlorination of a saturated carbon,-26.5,-24.7
CC(=O)CCOCOC[Si](C)(C)C + chlorine (ClCl) → CC(=O)C(Cl)COCOC[Si](C)(C)C + hydrogen chloride (Cl),chlorination of a saturated carbon,-27.5,-25.8
CC(=O)CCOCOC[Si](C)(C)C + hydrogen ([H][H]) → CC(O)CCOCOC[Si](C)(C)C,hydrogenation of the C=O bond,-15.7,-5.7
CC(=O)CCOCOC[Si](C)(C)C + hydrogen cyanide (C#N) → CC(O)(C#N)CCOCOC[Si](C)(C)C,addition of hydrogen cyanide to the carbonyl group,-12.6,0.5
CC(=O)CCOCOC[Si](C)(C)C + hydroxylamine (NO) → CC(CCOCOC[Si](C)(C)C)=NO + water (O),oxime formation,-10.0,-7.6
CN(C)COC(=O)Cc1ccncc1 + nitric acid (O[N+](=O)[O-]) → CN(C)COC(=O)Cc1ccnc([N+](=O)[O-])c1 + water (O),nitration of the aromatic ring with nitric acid,-28.3,-26.9
CN(C)COC(=O)Cc1ccncc1 + methane (C) → CC(=O)OCN(C)C + Cc1ccncc1,exchange of groups with methane,2.3,-2.0
CN(C)COC(=O)Cc1ccncc1 + chlorine (ClCl) → CN(C)COC(=O)Cc1ccncc1Cl + hydrogen chloride (Cl),chlorination of the aromatic ring,-28.6,-28.1
CN(C)COC(=O)Cc1ccncc1 + nitric acid (O[N+](=O)[O-]) → CN(C)COC(=O)Cc1ccncc1[N+](=O)[O-] + water (O),nitration of the aromatic ring with nitric acid,-27.8,-25.7
CN(C)COC(=O)Cc1ccncc1 + chlorine (ClCl) → CN(CCl)COC(=O)Cc1ccncc1 + hydrogen chloride (Cl),chlorination of a saturated carbon,-32.0,-31.1
CN(C)COC(=O)Cc1ccncc1 + chlorine (ClCl) → CN(C)COC(=O)Cc1ccnc(Cl)c1 + hydrogen chloride (Cl),chlorination of the aromatic ring,-31.1,-30.2
CN(C)COC(=O)Cc1ccncc1 + water (O) → CN(C)CO + O=C(O)Cc1ccncc1,hydrolysis of the C(=O)-O bond,6.1,3.8
CN(C)COC(=O)Cc1ccncc1 + chlorine (ClCl) → CN(C)COC(=O)C(Cl)c1ccncc1 + hydrogen chloride (Cl),chlorination of a saturated carbon,-23.9,-23.8
N#Cn1c(F)nnc1S(=O)(=O)NCCC1CCSO1 + water (O) → NC(=O)n1c(F)nnc1S(=O)(=O)NCCC1CCSO1,addition of water to the C≡N bond,-35.9,-23.8
N#Cn1c(F)nnc1S(=O)(=O)NCCC1CCSO1 + methane (C) → CCC1CCSO1 + CNS(=O)(=O)c1nnc(F)n1C#N,exchange of groups with methane,7.5,3.1
N#Cn1c(F)nnc1S(=O)(=O)NCCC1CCSO1 + chlorine (ClCl) → N#Cn1c(F)nnc1S(=O)(=O)NC(Cl)CC1CCSO1 + hydrogen chloride (Cl),chlorination of a saturated carbon,-28.5,-28.2
N#Cn1c(F)nnc1S(=O)(=O)NCCC1CCSO1 + methane (C) → CC1CCSO1 + CCNS(=O)(=O)c1nnc(F)n1C#N,exchange of groups with methane,5.5,1.3
N#Cn1c(F)nnc1S(=O)(=O)NCCC1CCSO1 + chlorine (ClCl) → N#Cn1c(F)nnc1S(=O)(=O)NCCC1CC(Cl)SO1 + hydrogen chloride (Cl),chlorination of a saturated carbon,-27.4,-26.4
N#CCNC(=O)NCN + chlorine (ClCl) → N#CCNC(=O)NC(N)Cl + hydrogen chloride (Cl),chlorination of a saturated carbon,-32.3,-31.8
N#CCNC(=O)NCN + water (O) → NCNC(=O)NCC(N)=O,addition of water to the C≡N bond,-22.6,-10.7
N#CCNC(=O)NCN + chlorine (ClCl) → N#CC(Cl)NC(=O)NCN + hydrogen chloride (Cl),chlorination of a saturated carbon,-25.9,-25.3
N#CCNC(=O)NCN + water (O) → N#CCNC(=O)O + NCN,hydrolysis of the C(=O)-N bond,5.6,4.1
N#CCNC(=O)NCN + water (O) → N#CCN + NCNC(=O)O,hydrolysis of the C(=O)-N bond,1.6,-0.3
N#CCNC(=O)NCN + methane (C) → hydrogen cyanide (C#N) + CCNC(=O)NCN,exchange of groups with methane,6.2,5.8
N#CCNC(=O)NCN + methane (C) → acetonitrile (CC#N) + CNC(=O)NCN,exchange of groups with methane,-0.1,-2.0